## Computed proton affinities (isolated molecules, 298.15 K, ±0.02 eV)

### CN(CCN)N=O

| ion formed | atom | proton affinity (eV) |
| --- | --- | --- |
| CN(CC[NH3+])N=O | N | 9.671 |

### CC1CC(C(=O)O)CO1

| ion formed | atom | proton affinity (eV) |
| --- | --- | --- |
| CC1CC(C(=O)O)C[OH+]1 | O | 8.876 |
| CC1CC(C(O)=[OH+])CO1 | O | 8.823 |